Isomers (calculated, gas phase, 298.15 K):

C10H14N4O (±1 kJ/mol):

isomer	relative enthalpy (kJ/mol)
C=C[C@@H]1CCC[C@@H]1C(=O)Nc1c[nH]nn1	7
C=C[C@@H]1CCC[C@H]1C(=O)Nc1c[nH]nn1	0

C14H14O (±1 kJ/mol):

isomer	relative enthalpy (kJ/mol)
CC#C/C=C\[C@@H]1C[C@@H]1Oc1ccccc1	4
CC#C/C=C/[C@@H]1C[C@H]1Oc1ccccc1	5
CC#C/C=C\[C@@H]1C[C@H]1Oc1ccccc1	0
CC#C/C=C/[C@@H]1C[C@@H]1Oc1ccccc1	8

C6H10O2S (±1.7 kJ/mol):

isomer	relative enthalpy (kJ/mol)
CCC(=O)C(=O)CSC	94
O=C(O)[C@@H]1CC[C@H](S)C1	0
CS[C@@H]1C[C@@H](C=O)CO1	132
OCOC(=S)CC1CC1	183

C15H24N2O3 (±4 kJ/mol):

isomer	relative enthalpy (kJ/mol)
CCO[C@]1(CCCc2cc[nH]n2)CC[C@H](C(=O)O)CC1	19
COC(=O)C1(C(=O)N[C@@H]2C[C@@H]3CCCC[C@H]3CN2)CC1	0

C8H17N3S (±0.9 kJ/mol):

isomer	relative enthalpy (kJ/mol)
CS[C@@H]1CN[C@@H]2NCCCN[C@H]21	13
CS[C@@H]1CN[C@H]2NCCCN[C@H]21	0
CS[C@@H]1CN[C@H]2NCCCN[C@@H]21	12
CS[C@@H]1CN[C@@H]2NCCCN[C@@H]21	2

C10H15FOS (±1 kJ/mol):

isomer	relative enthalpy (kJ/mol)
C#C[C@@H]1C[C@](S)(OCC)C[C@]1(C)F	0
C#C[C@@H]1C[C@](S)(OCC)C[C@@]1(C)F	2
C#C[C@@H]1C[C@@](S)(OCC)C[C@@]1(C)F	0
C#C[C@@H]1C[C@@](S)(OCC)C[C@]1(C)F	1

C8H13FO2 (±0.9 kJ/mol):

isomer	relative enthalpy (kJ/mol)
C=C[C@@H](OC)OC/C=C/CF	0
C=C[C@@H](OC)OC/C=C\CF	9

C18H30N4O2 (±1.4 kJ/mol):

isomer	relative enthalpy (kJ/mol)
O=C([C@@H]1CCNC1)[C@@H](CCCn1cnnc1)[C@H]1CC[C@H](CO)CC1	0
O=C([C@@H]1CCNC1)[C@@H](CCCn1cnnc1)[C@H]1CC[C@@H](CO)CC1	6
O=C([C@@H]1CCNC1)[C@H](CCCn1cnnc1)[C@H]1CC[C@H](CO)CC1	1